Conformers, calculated (gas phase, atoms numbered as in the SMILES, hydrogens last, ±0.004 eV)

**CC(C)(C)/C=C/[C@H](C=O)c1ccncc1**

conformer: shape, relative energy (eV)
- 1: C1-C2-C5-C6 1°; C5-C6-C7-C8 137°; C6-C7-C8-O9 0°; C6-C7-C10-C11 72°, 0.000
- 2: C1-C2-C5-C6 0°; C5-C6-C7-C8 -118°; C6-C7-C8-O9 127°; C6-C7-C10-C11 172°, 0.007
- 3: C1-C2-C5-C6 -120°; C5-C6-C7-C8 -124°; C6-C7-C8-O9 -7°; C6-C7-C10-C11 -113°, 0.007
- 4: C1-C2-C5-C6 -123°; C5-C6-C7-C8 -23°; C6-C7-C8-O9 113°; C6-C7-C10-C11 -139°, 0.011

**CC(C)(C)/C=C/[C@H](S)C=O**

- 1: C1-C2-C5-C6 -123°; C5-C6-C7-S8 -121°; C6-C7-S8-H23 -174°; C6-C7-C9-O10 -134°, 0.000
- 2: C1-C2-C5-C6 -118°; C5-C6-C7-S8 -110°; C6-C7-S8-H23 -63°; C6-C7-C9-O10 14°, 0.006
- 3: C1-C2-C5-C6 -120°; C5-C6-C7-S8 19°; C6-C7-S8-H23 179°; C6-C7-C9-O10 -123°, 0.019
- 4: C1-C2-C5-C6 -121°; C5-C6-C7-S8 134°; C6-C7-S8-H23 171°; C6-C7-C9-O10 -125°, 0.036
- 5: C1-C2-C5-C6 -1°; C5-C6-C7-S8 4°; C6-C7-S8-H23 -59°; C6-C7-C9-O10 -110°, 0.048